# Computed conformers (isolated molecules, atoms numbered as in the SMILES, hydrogens last, ±0.4 kJ/mol)

## CP(C)[C@H](Br)CCc1ccncc1

conformer	shape	energy above the lowest (kJ/mol)
1	C1-P2-C4-Br5 52°; P2-C4-C6-C7 -62°; C4-C6-C7-C8 -59°; C6-C7-C8-C9 107°	0.0
2	C1-P2-C4-Br5 -167°; P2-C4-C6-C7 -175°; C4-C6-C7-C8 59°; C6-C7-C8-C9 -103°	0.0
3	C1-P2-C4-Br5 -50°; P2-C4-C6-C7 -166°; C4-C6-C7-C8 179°; C6-C7-C8-C9 -85°	0.7
4	C1-P2-C4-Br5 -63°; P2-C4-C6-C7 59°; C4-C6-C7-C8 176°; C6-C7-C8-C9 -89°	4.3
5	C1-P2-C4-Br5 -68°; P2-C4-C6-C7 -175°; C4-C6-C7-C8 178°; C6-C7-C8-C9 -92°	5.1

## C=C[C@@H]1CC[C@H](C=C)CC1

conformer	shape	energy above the lowest (kJ/mol)
1	C1-C2-C3-C4 -119°; C5-C6-C7-C8 118°; C2 on C3 axial; C7 on C6 equatorial	0.0
2	C1-C2-C3-C4 -119°; C5-C6-C7-C8 -3°; C2 on C3 axial; C7 on C6 equatorial	1.3
3	C1-C2-C3-C4 -10°; C5-C6-C7-C8 -121°; C2 on C3 axial; C7 on C6 equatorial	1.7
4	C1-C2-C3-C4 -116°; C5-C6-C7-C8 122°	18.2
5	C1-C2-C3-C4 -117°; C5-C6-C7-C8 -4°	20.7

## N[C@]12CCCC[C@H]1CSCS2

conformer	shape	energy above the lowest (kJ/mol)
1	H12-N1-C2-C3 -176°; N1 on C2 axial; S11 on C2 equatorial; C8 on C7 axial; N1 on C2 equatorial; C3 on C2 axial; C6 on C7 equatorial	0.0
2	H12-N1-C2-C3 -169°	11.2
3	H12-N1-C2-C3 173°	16.5
4	H12-N1-C2-C3 -61°; N1 on C2 axial; S11 on C2 equatorial; C8 on C7 axial; N1 on C2 equatorial; C3 on C2 axial; C6 on C7 equatorial	16.9
5	H12-N1-C2-C3 177°	19.9

## N[C@]12CCCC[C@@H]1CSCS2

conformer	shape	energy above the lowest (kJ/mol)
1	H12-N1-C2-C3 -59°; N1 on C2 axial; S11 on C2 equatorial; C8 on C7 equatorial; N1 on C2 axial; C3 on C2 equatorial; C6 on C7 equatorial	0.0
2	H12-N1-C2-C3 -52°	12.2
3	H12-N1-C2-C3 -170°; N1 on C2 axial; S11 on C2 equatorial; C8 on C7 equatorial; N1 on C2 axial; C3 on C2 equatorial; C6 on C7 equatorial	14.7
4	H12-N1-C2-C3 72°	26.0
5	H12-N1-C2-C3 -164°	26.9

## O/N=C/c1ccc(N(CS)CC(F)F)cc1

conformer	shape	energy above the lowest (kJ/mol)
1	H17-O1-N2-C3 179°; N2-C3-C4-C5 -2°; C6-C7-N8-C9 -4°; C7-N8-C9-S10 -81°; N8-C9-S10-H23 61°	0.0
2	H17-O1-N2-C3 179°; N2-C3-C4-C5 -2°; C6-C7-N8-C9 -1°; C7-N8-C9-S10 -82°; N8-C9-S10-H23 61°	2.7
3	H17-O1-N2-C3 -180°; N2-C3-C4-C5 180°; C6-C7-N8-C9 175°; C7-N8-C9-S10 -69°; N8-C9-S10-H23 -73°	5.6
4	H17-O1-N2-C3 -179°; N2-C3-C4-C5 1°; C6-C7-N8-C9 -66°; C7-N8-C9-S10 -69°; N8-C9-S10-H23 69°	5.9
5	H17-O1-N2-C3 -180°; N2-C3-C4-C5 2°; C6-C7-N8-C9 112°; C7-N8-C9-S10 -69°; N8-C9-S10-H23 68°	6.5

## C=C[C@H](COC)C[C@@H](C=C)C(C)C

conformer	shape	energy above the lowest (kJ/mol)
1	C1-C2-C3-C4 -120°; C2-C3-C4-O5 -69°; C3-C4-O5-C6 179°; C2-C3-C7-C8 -180°; C3-C7-C8-C9 54°	0.0
2	C1-C2-C3-C4 -117°; C2-C3-C4-O5 64°; C3-C4-O5-C6 -178°; C2-C3-C7-C8 -58°; C3-C7-C8-C9 179°	3.4
3	C1-C2-C3-C4 -117°; C2-C3-C4-O5 176°; C3-C4-O5-C6 179°; C2-C3-C7-C8 -69°; C3-C7-C8-C9 136°	5.9
4	C1-C2-C3-C4 -112°; C2-C3-C4-O5 175°; C3-C4-O5-C6 180°; C2-C3-C7-C8 -96°; C3-C7-C8-C9 52°	8.6
5	C1-C2-C3-C4 13°; C2-C3-C4-O5 -72°; C3-C4-O5-C6 -179°; C2-C3-C7-C8 -56°; C3-C7-C8-C9 -179°	10.2